Electron affinities of radicals (computed, isolated molecules, 298.15 K, ±1.9 kJ/mol):

| radical | anion | electron affinity (kJ/mol) |
| --- | --- | --- |
| [NH]Cc1ccsc1 | [NH-]Cc1ccsc1 | 100 |
| [NH]Cc1cscc1Br | [NH-]Cc1cscc1Br | 116 |
| N#Cc1cscc1C[NH] | N#Cc1cscc1C[NH-] | 128 |
| N#Cc1cscc1[NH] | N#Cc1cscc1[NH-] | 195 |
| NC(=O)c1cscc1[O] | NC(=O)c1cscc1[O-] | 259 |
| [NH]C(=O)c1ccsc1 | [NH-]C(=O)c1ccsc1 | 295 |
| [NH]C(=O)c1cscc1O | [NH-]C(=O)c1cscc1O | 357 |